**Effects of one substituent (computed, isolated molecules, 298.15 K, ±3 kJ/mol)**

**Bond dissociation enthalpy**

substituent: molecule | product | bond dissociation enthalpy (kJ/mol)
fluoromethyl: CS(=O)(=O)CSSCCF | [CH2]S(C)(=O)=O + FCCS[S] | 250.3
H: CSSCS(C)(=O)=O | CS[S] + [CH2]S(C)(=O)=O | 254.7
isopropyl: CC(C)CSSCS(C)(=O)=O | CC(C)CS[S] + [CH2]S(C)(=O)=O | 256.2
tert-butyl: CC(C)(C)CSSCS(C)(=O)=O | CC(C)(C)CS[S] + [CH2]S(C)(=O)=O | 256.2
dimethylphosphino: CP(C)CSSCS(C)(=O)=O | CP(C)CS[S] + [CH2]S(C)(=O)=O | 258.4
propynyl: CC#CCSSCS(C)(=O)=O | CC#CCS[S] + [CH2]S(C)(=O)=O | 258.7
chloro: CS(=O)(=O)CSSCCl | [CH2]S(C)(=O)=O + [S]SCCl | 263.2
4-chlorophenyl: CS(=O)(=O)CSSCc1ccc(Cl)cc1 | [CH2]S(C)(=O)=O + [S]SCc1ccc(Cl)cc1 | 264.4
4-nitrophenyl: CS(=O)(=O)CSSCc1ccc([N+](=O)[O-])cc1 | [CH2]S(C)(=O)=O + O=[N+]([O-])c1ccc(CS[S])cc1 | 265.4
acetyl: CC(=O)CSSCS(C)(=O)=O | CC(=O)CS[S] + [CH2]S(C)(=O)=O | 266.1

ethyl: CCC(NC(=O)c1ccccc1)C(C)C | CCC(N[C]=O)C(C)C + [c]1ccccc1 | 419.5
dimethylamino: CC(C)C(NC(=O)c1ccccc1)N(C)C | CC(C)C(N[C]=O)N(C)C + [c]1ccccc1 | 420.8
cyclopropyl: CC(C)C(NC(=O)c1ccccc1)C1CC1 | CC(C)C(N[C]=O)C1CC1 + [c]1ccccc1 | 422.3
vinyl: C=CC(NC(=O)c1ccccc1)C(C)C | C=CC(N[C]=O)C(C)C + [c]1ccccc1 | 423.1
methylthio: CSC(NC(=O)c1ccccc1)C(C)C | CSC(N[C]=O)C(C)C + [c]1ccccc1 | 423.9
acetamido: CC(=O)NC(NC(=O)c1ccccc1)C(C)C | CC(=O)NC(N[C]=O)C(C)C + [c]1ccccc1 | 426.0
carboxy: CC(C)C(NC(=O)c1ccccc1)C(=O)O | CC(C)C(N[C]=O)C(=O)O + [c]1ccccc1 | 426.0
chloro: CC(C)C(Cl)NC(=O)c1ccccc1 | CC(C)C(Cl)N[C]=O + [c]1ccccc1 | 427.8
cyano: CC(C)C(C#N)NC(=O)c1ccccc1 | CC(C)C(C#N)N[C]=O + [c]1ccccc1 | 428.9
hydroxy: CC(C)C(O)NC(=O)c1ccccc1 | CC(C)C(O)N[C]=O + [c]1ccccc1 | 429.0
bromo: CC(C)C(Br)NC(=O)c1ccccc1 | CC(C)C(Br)N[C]=O + [c]1ccccc1 | 429.2
nitro: CC(C)C(NC(=O)c1ccccc1)[N+](=O)[O-] | CC(C)C(N[C]=O)[N+](=O)[O-] + [c]1ccccc1 | 432.8

**Deprotonation enthalpy**

substituent: molecule | product | deprotonation enthalpy (kJ/mol)
methylsulfonyl: COc1cccc(S(=O)(=O)NCS(C)(=O)=O)c1 | COc1cccc(S(=O)(=O)[N-]CS(C)(=O)=O)c1 | 1370.3
carbamoyl: COc1cccc(S(=O)(=O)NCC(N)=O)c1 | COc1cccc(S(=O)(=O)[N-]CC(N)=O)c1 | 1392.7
acetoxy: COc1cccc(S(=O)(=O)NCOC(C)=O)c1 | COc1cccc(S(=O)(=O)[N-]COC(C)=O)c1 | 1400.5
formyl: COc1cccc(S(=O)(=O)NCC=O)c1 | COc1cccc(S(=O)(=O)[N-]CC=O)c1 | 1403.2
acetamido: COc1cccc(S(=O)(=O)NCNC(C)=O)c1 | COc1cccc(S(=O)(=O)[N-]CNC(C)=O)c1 | 1406.9
hydroxymethyl: COc1cccc(S(=O)(=O)NCCO)c1 | COc1cccc(S(=O)(=O)[N-]CCO)c1 | 1407.2
hydroxy: COc1cccc(S(=O)(=O)NCO)c1 | COc1cccc(S(=O)(=O)[N-]CO)c1 | 1413.8
methoxycarbonyl: COC(=O)CNS(=O)(=O)c1cccc(OC)c1 | COC(=O)C[N-]S(=O)(=O)c1cccc(OC)c1 | 1419.6
dimethylamino: COc1cccc(S(=O)(=O)NCN(C)C)c1 | COc1cccc(S(=O)(=O)[N-]CN(C)C)c1 | 1424.2
amino: COc1cccc(S(=O)(=O)NCN)c1 | COc1cccc(S(=O)(=O)[N-]CN)c1 | 1424.4
tert-butyl: COc1cccc(S(=O)(=O)NCC(C)(C)C)c1 | COc1cccc(S(=O)(=O)[N-]CC(C)(C)C)c1 | 1427.1
isopropyl: COc1cccc(S(=O)(=O)NCC(C)C)c1 | COc1cccc(S(=O)(=O)[N-]CC(C)C)c1 | 1430.8